Computed effects of one substituent (gas phase, 298.15 K, machine-learned potential, ±0.02 eV)

**Bond dissociation enthalpy**

substituent	molecule	product	bond dissociation enthalpy (eV)
ethynyl	C#CCCC(C)O[N+](=O)[O-]	C#C[CH2] + [CH2]C(C)O[N+](=O)[O-]	3.468
ethyl	CCCCC(C)O[N+](=O)[O-]	[CH2]CC + [CH2]C(C)O[N+](=O)[O-]	3.913
nitro	CC(CC[N+](=O)[O-])O[N+](=O)[O-]	[CH2]C(C)O[N+](=O)[O-] + [CH2][N+](=O)[O-]	3.936
H	CCC(C)O[N+](=O)[O-]	[CH3] + [CH2]C(C)O[N+](=O)[O-]	3.938
aminomethyl	CC(CCCN)O[N+](=O)[O-]	[CH2]C(C)O[N+](=O)[O-] + [CH2]CN	3.945
methylsulfonyl	CC(CCS(C)(=O)=O)O[N+](=O)[O-]	[CH2]C(C)O[N+](=O)[O-] + [CH2]S(C)(=O)=O	4.059
benzyl	CC(CCCc1ccccc1)O[N+](=O)[O-]	[CH2]C(C)O[N+](=O)[O-] + [CH2]Cc1ccccc1	3.955
methyl	CCCC(C)O[N+](=O)[O-]	[CH2]C + [CH2]C(C)O[N+](=O)[O-]	3.896

substituent	molecule	product	bond dissociation enthalpy (eV)
methoxycarbonyl	COC(=O)c1ccccn1	COC(=O)c1c[c]ccn1 + [H]	4.872
cyano	N#Cc1ccccn1	N#Cc1c[c]ccn1 + [H]	4.896
tert-butyl	CC(C)(C)c1ccccn1	CC(C)(C)c1c[c]ccn1 + [H]	4.839
H	c1ccncc1	[c]1ccncc1 + [H]	4.853
methylsulfonyl	CS(=O)(=O)c1ccccn1	CS(=O)(=O)c1c[c]ccn1 + [H]	4.881
vinyl	C=Cc1ccccn1	C=Cc1c[c]ccn1 + [H]	4.856
dimethylamino	CN(C)c1ccccn1	CN(C)c1c[c]ccn1 + [H]	4.842
amino	Nc1ccccn1	Nc1c[c]ccn1 + [H]	4.856
cyclopropyl	c1ccc(C2CC2)nc1	[c]1ccnc(C2CC2)c1 + [H]	4.773
chloro	Clc1ccccn1	Clc1c[c]ccn1 + [H]	4.880
mercapto	Sc1ccccn1	Sc1c[c]ccn1 + [H]	4.865
nitro	O=[N+]([O-])c1ccccn1	O=[N+]([O-])c1c[c]ccn1 + [H]	4.908

**Deprotonation enthalpy**

substituent	molecule	product	deprotonation enthalpy (eV)
benzyl	C=CC(O)CC(=O)CCc1ccccc1	C=CC(O)[CH-]C(=O)CCc1ccccc1	15.197
phenoxy	C=CC(O)CC(=O)COc1ccccc1	C=CC(O)[CH-]C(=O)COc1ccccc1	14.998
fluoro	C=CC(O)CC(=O)CF	C=CC(O)[CH-]C(=O)CF	15.057
H	C=CC(O)CC(C)=O	C=CC(O)[CH-]C(C)=O	15.422
bromo	C=CC(O)CC(=O)CBr	C=CC(O)[CH-]C(=O)CBr	14.996
2-hydroxyethyl	C=CC(O)CC(=O)CCCO	C=CC(O)[CH-]C(=O)CCCO	14.951
trimethylsilyl	C=CC(O)CC(=O)C[Si](C)(C)C	C=CC(O)[CH-]C(=O)C[Si](C)(C)C	15.389